## Reaction enthalpies from bond strengths, computed (isolated molecules, 298.15 K, bond dissociation enthalpies in kJ/mol, ±2 kJ/mol)

C[N+](C)([O-])CCc1ccncc1 + N -> C[N+](C)([O-])CCN + c1ccncc1; broken C-C in C[N+](C)([O-])CCc1ccncc1 429, N-H in N 449; formed C-N in C[N+](C)([O-])CCN 364, C-H in c1ccncc1 468; ΔH 878 - 832 = 46 kJ/mol